Bonds broken and formed, calculated (isolated molecules, 298.15 K, bond dissociation enthalpies in kJ/mol, machine-learned potential, ±2 kJ/mol):

OCCc1nnc(Cl)o1 + water (O) → Oc1nnc(Cl)o1 + ethanol (CCO); broken C-C in OCCc1nnc(Cl)o1 495, O-H in water (O) 496; formed C-O in Oc1nnc(Cl)o1 514, C-H in ethanol (CCO) 426; ΔH 991 - 940 = 51 kJ/mol

C#CC1COC(O)C1 + methane (C) → propyne (C#CC) + OC1CCCO1; broken C-C in C#CC1COC(O)C1 514, C-H in methane (C) 438; formed C-C in propyne (C#CC) 528, C-H in OC1CCCO1 412; ΔH 952 - 940 = 12 kJ/mol

C=CCCC(=N)C(C)(C)C + water (O) → C=CCCO + CC(C)(C)C=N; broken C-C in C=CCCC(=N)C(C)(C)C 361, O-H in water (O) 496; formed C-O in C=CCCO 399, C-H in CC(C)(C)C=N 401; ΔH 857 - 800 = 57 kJ/mol

C#CC(O)C=CC=O + hydrogen ([H][H]) → acetylene (C#C) + O=CC=CCO; broken C-C in C#CC(O)C=CC=O 378, H-H in hydrogen ([H][H]) 435; formed C-H in acetylene (C#C) 557, C-H in O=CC=CCO 283; ΔH 813 - 840 = -27 kJ/mol